## Electron affinities of radicals, computed (gas phase, 298.15 K, ±2 kJ/mol)

| radical | anion | electron affinity (kJ/mol) |
| --- | --- | --- |
| [CH2]C(=O)OC1CCCC(N(C)C)C1 | [CH2-]C(=O)OC1CCCC(N(C)C)C1 | 176 |